Proton affinities (calculated, isolated molecules, 298.15 K, ±0.4 kcal/mol)

**C#CCSSC**

ion formed,atom,proton affinity (kcal/mol)
C#CCS[SH+]C,S,192.3
C#CC[SH+]SC,S,190.2

**C#CCSSCCC**

ion formed,atom,proton affinity (kcal/mol)
C#CCS[SH+]CCC,S,195.4
C#CC[SH+]SCCC,S,192.5

**C#CCSSCOC**

ion formed,atom,proton affinity (kcal/mol)
C#CCSSC[OH+]C,O,200.8
C#CC[SH+]SCOC,S,192.4
C#CCS[SH+]COC,S,191.0

**C=C(C)CSSC**

ion formed,atom,proton affinity (kcal/mol)
C=C(C)CS[SH+]C,S,196.1
C=C(C)C[SH+]SC,S,194.9